Computed binding of pairs of molecules (gas phase, best geometry found, against the relaxed molecules far apart, ±0.1 kcal/mol)

pair,interaction energy (kcal/mol),closest contact
C=CCNC=C with COC=O (methyl formate),-4.2,H···O 2.12 Å

23
C=CCNC=C and COC=O, interaction energy -4.2 kcal/mol
C 2.9825 0.6703 1.6169
C 1.7555 0.1980 1.8245
C 0.5200 1.0380 1.7555
N -0.3926 0.5216 0.7489
C -1.7071 0.9584 0.7936
C -2.4998 1.1852 -0.2617
H 3.8521 0.0325 1.6797
H 3.1455 1.7134 1.3792
H 1.6052 -0.8525 2.0468
H 0.7970 2.0835 1.5743
H -0.0017 1.0045 2.7152
H -0.0011 0.5195 -0.1846
H -2.0974 1.0632 1.8000
H -3.5360 1.4416 -0.1113
H -2.1264 1.1190 -1.2743
C -0.8807 -2.1312 -1.3680
O -0.1684 -2.1086 -2.6191
C 0.4638 -0.9730 -2.8828
O 0.4832 0.0042 -2.1803
H -0.1940 -1.9838 -0.5395
H -1.6319 -1.3464 -1.3473
H -1.3427 -3.1095 -1.3199
H 0.9749 -1.0479 -3.8456